Proton affinities (computed, isolated molecules, 298.15 K, ±0.02 eV)

O=C(Nc1cncnc1)Nc1cnc2c(n1)CC2

ion formed                         atom  proton affinity (eV)
O=C(Nc1cnc[nH+]c1)Nc1cnc2c(n1)CC2  N     9.740
O=C(Nc1cncnc1)Nc1cnc2c([nH+]1)CC2  N     9.474
O=C(Nc1cncnc1)Nc1c[nH+]c2c(n1)CC2  N     9.358
[OH+]=C(Nc1cncnc1)Nc1cnc2c(n1)CC2  O     9.355

Fc1nccnc1Cl

ion formed       atom  proton affinity (eV)
Fc1ncc[nH+]c1Cl  N     8.602
Fc1[nH+]ccnc1Cl  N     8.453

C#Cc1cc(O)nc(C(C)(C)C)n1

ion formed                     atom  proton affinity (eV)
C#Cc1cc(O)nc(C(C)(C)C)[nH+]1   N     9.811
C#Cc1cc(O)[nH+]c(C(C)(C)C)n1   N     9.461
C#Cc1cc([OH2+])nc(C(C)(C)C)n1  O     7.405